## Calculated isomers of C12H17O3P (gas phase, 298.15 K, ±0.3 kcal/mol)

isomer: enthalpy above the lowest of these (kcal/mol)
COP(=O)(/C=C/CCc1ccccc1)OC: 0.0
COP(=O)(/C=C\CCc1ccccc1)OC: 1.5